## Geometry and vibrations (computed, gas phase, Å, at the energy minimum)

### CC(=O)ON(c1cccc(S[C@H]2S[C@@H]2N(C)C)c1)[Si](C)(C)C, C15H24N2O2S2Si

46
CC(=O)ON(c1cccc(S[C@H]2S[C@@H]2N(C)C)c1)[Si](C)(C)C
C -1.1205 2.6387 0.1394
C -0.3303 1.4512 0.5957
O 0.8605 1.3662 0.6901
O -1.1979 0.4538 0.9500
N -0.5768 -0.6957 1.4920
C -0.2738 -1.6642 0.5405
C 0.1637 -2.9242 0.9780
C 0.4777 -3.9121 0.0599
C 0.3759 -3.6794 -1.3077
C -0.0731 -2.4369 -1.7430
S -0.2185 -2.1667 -3.4885
C 0.5092 -0.5381 -3.5861
S 0.4714 0.2244 -5.2285
C -0.3630 0.6459 -3.5772
N -0.0755 1.8250 -2.8751
C 1.3311 2.0987 -2.6211
C -0.7483 2.9667 -3.4738
C -0.4085 -1.4350 -0.8308
Si -0.0197 -0.5610 3.1682
C 1.8224 -0.7892 3.2388
C -0.8907 -1.8277 4.2238
C -0.5284 1.1310 3.7455
H -1.8224 2.3439 -0.6358
H -1.6836 3.0333 0.9842
H -0.4400 3.3935 -0.2377
H 0.2480 -3.1344 2.0334
H 0.8162 -4.8750 0.4164
H 0.6519 -4.4381 -2.0255
H 1.4633 -0.4722 -3.0795
H -1.4234 0.4428 -3.6580
H 1.4028 3.0453 -2.0902
H 1.9066 2.1678 -3.5511
H 1.7556 1.3317 -1.9791
H -0.3142 3.2205 -4.4492
H -0.6621 3.8272 -2.8129
H -1.8032 2.7365 -3.6151
H -0.7763 -0.4845 -1.1868
H 2.1706 -0.7609 4.2731
H 2.3141 0.0071 2.6808
H 2.1317 -1.7417 2.8084
H -0.6321 -1.6622 5.2719
H -0.6263 -2.8559 3.9811
H -1.9722 -1.7282 4.1254
H -0.3240 1.2108 4.8148
H 0.0272 1.9224 3.2438
H -1.5951 1.2989 3.5976

Harmonic vibrations (cm^-1): 20, 23, 42, 48, 57, 66, 78, 94, 97, 104, 118, 129, 130, 136, 172, 178, 189, 197, 205, 211, 215, 223, 228, 241, 252, 256, 268, 310, 326, 363, 374, 398, 408, 437, 445, 465, 493, 516, 572, 583, 601, 634, 652, 686, 694, 698, 702, 710, 718, 760, 772, 783, 788, 823, 848, 866, 868, 871, 873, 884, 890, 981, 990, 1006, 1015, 1016, 1028, 1067, 1073, 1085, 1089, 1106, 1120, 1139, 1178, 1190, 1197, 1223, 1230, 1277, 1290, 1293, 1297, 1301, 1309, 1354, 1360, 1403, 1427, 1443, 1454, 1460, 1461, 1462, 1465, 1470, 1473, 1478, 1481, 1484, 1491, 1501, 1508, 1513, 1525, 1615, 1636, 1826, 2981, 2999, 3030, 3031, 3034, 3064, 3084, 3105, 3108, 3113, 3114, 3126, 3128, 3129, 3131, 3143, 3145, 3163, 3168, 3181, 3186, 3205, 3212, 3217
Zero-point energy: 232.1 kcal/mol
Entropy at 298.15 K (vibrations below 60 cm^-1 counted as 60): 735.2 J/(mol K)
Rotational constants (GHz): 0.350, 0.159, 0.119

### CC(=O)O/N=C(/C(C)C)[C@H]1C[C@H]1O, C9H15NO3

28
CC(=O)O/N=C(/C(C)C)[C@H]1C[C@H]1O
C -1.6215 3.1688 0.4516
C -0.4209 3.0675 -0.4382
O 0.0581 3.9707 -1.0620
O 0.1946 1.8462 -0.5522
N -0.4875 0.8029 0.1336
C 0.1770 -0.2882 0.0645
C -0.4271 -1.4896 0.7440
C -1.8253 -1.2418 1.2885
C 0.5161 -1.9764 1.8456
C 1.5116 -0.4063 -0.5833
C 1.8270 -1.5743 -1.4897
C 1.6460 -0.2123 -2.0668
O 0.4902 -0.0228 -2.8171
H -1.9476 4.2027 0.4444
H -2.4112 2.5127 0.0954
H -1.3742 2.8487 1.4607
H -0.4826 -2.2717 -0.0188
H -1.8093 -0.4778 2.0645
H -2.5042 -0.9090 0.5066
H -2.2153 -2.1624 1.7211
H 1.5108 -2.1905 1.4579
H 0.6052 -1.2197 2.6260
H 0.1237 -2.8858 2.2985
H 2.3236 -0.0141 0.0157
H 1.0246 -2.2679 -1.6935
H 2.8170 -2.0013 -1.4527
H 2.5199 0.3227 -2.4158
H 0.1815 0.8689 -2.6284

Harmonic vibrations (cm^-1): 37, 42, 55, 75, 102, 150, 176, 190, 212, 238, 264, 283, 289, 344, 381, 414, 434, 464, 485, 540, 541, 574, 615, 706, 776, 811, 841, 874, 898, 935, 953, 975, 980, 1025, 1036, 1067, 1068, 1074, 1102, 1126, 1150, 1177, 1186, 1235, 1244, 1282, 1324, 1331, 1365, 1400, 1405, 1412, 1423, 1431, 1470, 1481, 1494, 1496, 1498, 1509, 1520, 1678, 1830, 3031, 3038, 3045, 3074, 3114, 3121, 3124, 3132, 3148, 3151, 3151, 3161, 3183, 3246, 3798
Zero-point energy: 147.3 kcal/mol
Entropy at 298.15 K (vibrations below 60 cm^-1 counted as 60): 500.9 J/(mol K)
Rotational constants (GHz): 0.979, 0.613, 0.429

### CC(=O)O/N=C(/C(C)C)[C@H]1C[C@@H]1O, C9H15NO3

28
CC(=O)O/N=C(/C(C)C)[C@H]1C[C@@H]1O
C -1.2191 -3.4482 0.4094
C -0.5190 -3.0403 -0.8508
O -0.2121 -3.7805 -1.7412
O -0.1971 -1.7185 -1.0079
N -0.5667 -0.9086 0.0973
C -0.2651 0.3156 -0.1341
C -0.5327 1.2873 0.9899
C -1.6315 0.8158 1.9334
C 0.7577 1.5490 1.7731
C 0.3204 0.7596 -1.4199
C 0.9302 2.1245 -1.6323
C 1.8122 0.9291 -1.5761
O 2.3974 0.5307 -2.7735
H -0.6086 -3.2060 1.2754
H -2.1547 -2.9055 0.5178
H -1.3984 -4.5159 0.3529
H -0.8494 2.2222 0.5216
H -1.8139 1.5774 2.6907
H -1.3423 -0.1059 2.4348
H -2.5601 0.6288 1.3974
H 0.5779 2.2911 2.5502
H 1.0909 0.6272 2.2505
H 1.5665 1.9137 1.1415
H -0.1396 0.3144 -2.2902
H 0.9602 2.8214 -0.8089
H 0.7855 2.5611 -2.6081
H 2.4220 0.7897 -0.6913
H 2.3895 -0.4295 -2.8016

Harmonic vibrations (cm^-1): 29, 44, 72, 80, 114, 143, 179, 191, 229, 235, 265, 271, 291, 307, 350, 370, 417, 441, 494, 514, 556, 573, 635, 678, 772, 844, 862, 886, 920, 939, 942, 978, 981, 1005, 1040, 1064, 1068, 1084, 1115, 1128, 1144, 1189, 1200, 1236, 1249, 1288, 1315, 1342, 1349, 1395, 1405, 1412, 1424, 1441, 1470, 1482, 1494, 1496, 1502, 1511, 1521, 1670, 1829, 3038, 3045, 3046, 3073, 3116, 3120, 3123, 3132, 3140, 3150, 3157, 3182, 3186, 3251, 3821
Zero-point energy: 147.3 kcal/mol
Entropy at 298.15 K (vibrations below 60 cm^-1 counted as 60): 501.2 J/(mol K)
Rotational constants (GHz): 0.875, 0.606, 0.388

### CC(=O)O/N=C(\C(C)C)[C@H]1C[C@H]1O, C9H15NO3

28
CC(=O)O/N=C(\C(C)C)[C@H]1C[C@H]1O
C -0.8253 1.0578 3.8449
C -1.1810 0.9092 2.3964
O -1.9595 1.5856 1.7828
O -0.4698 -0.1118 1.8505
N -0.9573 -0.4046 0.5402
C -0.0160 -0.5270 -0.3223
C 1.4602 -0.3703 -0.0694
C 2.2094 -1.6586 -0.4066
C 1.9980 0.8145 -0.8723
C -0.4776 -0.7027 -1.7097
C -1.9392 -0.9849 -2.0096
C -1.4248 0.3871 -2.2392
O -1.7928 1.4614 -1.4559
H -1.3298 1.9293 4.2458
H 0.2518 1.1619 3.9560
H -1.1321 0.1659 4.3873
H 1.5920 -0.1645 0.9900
H 3.2665 -1.5392 -0.1720
H 2.1303 -1.9001 -1.4664
H 1.8254 -2.5020 0.1654
H 1.9328 0.6252 -1.9435
H 3.0451 0.9833 -0.6227
H 1.4381 1.7238 -0.6578
H 0.2572 -1.0817 -2.4034
H -2.1478 -1.6106 -2.8640
H -2.5750 -1.1278 -1.1487
H -1.2456 0.7068 -3.2546
H -1.9331 1.1740 -0.5413

Harmonic vibrations (cm^-1): 16, 32, 40, 57, 76, 92, 165, 187, 215, 239, 245, 253, 290, 340, 399, 404, 462, 502, 541, 554, 591, 616, 661, 735, 763, 769, 832, 887, 926, 937, 940, 954, 981, 999, 1024, 1066, 1070, 1071, 1105, 1122, 1136, 1144, 1200, 1237, 1259, 1270, 1342, 1357, 1360, 1405, 1407, 1425, 1431, 1447, 1481, 1486, 1488, 1494, 1498, 1511, 1517, 1671, 1812, 3038, 3039, 3066, 3099, 3114, 3121, 3122, 3127, 3141, 3147, 3181, 3190, 3198, 3246, 3686
Zero-point energy: 147.3 kcal/mol
Entropy at 298.15 K (vibrations below 60 cm^-1 counted as 60): 508.2 J/(mol K)
Rotational constants (GHz): 0.966, 0.634, 0.466